# Enthalpies of isomers, calculated (isolated molecules, 298.15 K)

## C13H15FO (±0.011 eV)

isomer	ΔH relative to the lowest isomer listed (eV)
O/C(=C/C1CCC1)Cc1ccc(F)cc1	0.027
O/C(=C\C1CCC1)Cc1ccc(F)cc1	0.000

## C11H13F3N2O5S (±0.04 eV)

isomer	ΔH relative to the lowest isomer listed (eV)
O=C(CCSc1noc(OC(F)(F)F)n1)[C@H]1CCC(O)(O)C1	1.522
CCOc1c(C(N)=O)ccc(OC(F)(F)F)c1CS(N)(=O)=O	0.000